Conformers, calculated (gas phase, atoms numbered as in the SMILES, hydrogens last, machine-learned potential, ±0.1 kcal/mol)

COC(=O)C(=O)C(=O)C(C)(C)C:

conformer,shape,relative energy (kcal/mol)
1,C1-O2-C3-O4 -1°; O2-C3-C5-O6 42°; C3-C5-C7-O8 50°; C5-C7-C9-C10 45°,0.00
2,C1-O2-C3-O4 -1°; O2-C3-C5-O6 36°; C3-C5-C7-O8 58°; C5-C7-C9-C10 165°,0.02
3,C1-O2-C3-O4 2°; O2-C3-C5-O6 -117°; C3-C5-C7-O8 22°; C5-C7-C9-C10 -70°,0.49

COC(=O)C(=O)C(=O)O:

conformer,shape,relative energy (kcal/mol)
1,C1-O2-C3-O4 1°; O2-C3-C5-O6 -93°; C3-C5-C7-O8 -5°; C5-C7-O9-H13 0°; hydrogen bond O9-H···O6 2.09 Å,0.00
2,C1-O2-C3-O4 -1°; O2-C3-C5-O6 43°; C3-C5-C7-O8 40°; C5-C7-O9-H13 -177°,1.25
3,C1-O2-C3-O4 2°; O2-C3-C5-O6 -92°; C3-C5-C7-O8 -4°; C5-C7-O9-H13 180°,1.51
4,C1-O2-C3-O4 0°; O2-C3-C5-O6 0°; C3-C5-C7-O8 -179°; C5-C7-O9-H13 -1°; hydrogen bond O9-H···O4 1.75 Å,1.52
5,C1-O2-C3-O4 0°; O2-C3-C5-O6 -140°; C3-C5-C7-O8 -136°; C5-C7-O9-H13 178°,2.91

COC(=O)C(=O)C(=O)Oc1ccccc1:

conformer,shape,relative energy (kcal/mol)
1,C1-O2-C3-O4 1°; O2-C3-C5-O6 -44°; C3-C5-C7-O8 -43°; C5-C7-O9-C10 178°; C7-O9-C10-C11 -120°,0.00
2,C1-O2-C3-O4 0°; O2-C3-C5-O6 -8°; C3-C5-C7-O8 -85°; C5-C7-O9-C10 -177°; C7-O9-C10-C11 70°,0.01
3,C1-O2-C3-O4 0°; O2-C3-C5-O6 -9°; C3-C5-C7-O8 -83°; C5-C7-O9-C10 -177°; C7-O9-C10-C11 -104°,0.04
4,C1-O2-C3-O4 0°; O2-C3-C5-O6 37°; C3-C5-C7-O8 49°; C5-C7-O9-C10 -178°; C7-O9-C10-C11 62°,0.13
5,C1-O2-C3-O4 1°; O2-C3-C5-O6 -72°; C3-C5-C7-O8 -19°; C5-C7-O9-C10 177°; C7-O9-C10-C11 -105°,0.29

COC(=O)C(=O)C(=O)P(C)C:

conformer,shape,relative energy (kcal/mol)
1,C1-O2-C3-O4 0°; O2-C3-C5-O6 -68°; C3-C5-C7-O8 -26°; C5-C7-P9-C10 -56°,0.00
2,C1-O2-C3-O4 2°; O2-C3-C5-O6 -104°; C3-C5-C7-O8 8°; C5-C7-P9-C10 60°,0.44
3,C1-O2-C3-O4 -1°; O2-C3-C5-O6 101°; C3-C5-C7-O8 -6°; C5-C7-P9-C10 -60°,0.45

COC(=O)C(=O)C(=O)SC:

conformer,shape,relative energy (kcal/mol)
1,C1-O2-C3-O4 -1°; O2-C3-C5-O6 87°; C3-C5-C7-O8 8°; C5-C7-S9-C10 -180°,0.00
2,C1-O2-C3-O4 1°; O2-C3-C5-O6 -83°; C3-C5-C7-O8 -9°; C5-C7-S9-C10 -179°,0.00

COC(=O)C(=O)C(=O)c1ccc(Cl)cc1:

conformer,shape,relative energy (kcal/mol)
1,C1-O2-C3-O4 1°; O2-C3-C5-O6 -44°; C3-C5-C7-O8 -47°; C5-C7-C9-C10 175°,0.00
2,C1-O2-C3-O4 -1°; O2-C3-C5-O6 51°; C3-C5-C7-O8 41°; C5-C7-C9-C10 -170°,0.02
3,C1-O2-C3-O4 -2°; O2-C3-C5-O6 130°; C3-C5-C7-O8 -34°; C5-C7-C9-C10 -9°,0.56
4,C1-O2-C3-O4 -1°; O2-C3-C5-O6 137°; C3-C5-C7-O8 -39°; C5-C7-C9-C10 174°,0.56